Calculated electron affinities of radicals (isolated molecules, 298.15 K, ±0.02 eV)

radical,anion,electron affinity (eV)
[CH2]S(=O)(=O)c1ccc2ccc(Cl)cc2n1,[CH2-]S(=O)(=O)c1ccc2ccc(Cl)cc2n1,2.611
COC(=O)[C]1CC(Br)CO1,COC(=O)[C-]1CC(Br)CO1,1.362